Acidities, calculated (gas phase, 298.15 K, ±1.9 kJ/mol)

**CC#CO**

{"ion_formed": "CC#C[O-]", "atom": "O", "deprotonation_enthalpy_kj_per_mol": 1418}

**[N-]=[N+]=CO**

{"ion_formed": "[N-]=[N+]=C[O-]", "atom": "O", "deprotonation_enthalpy_kj_per_mol": 1467}

**O=C=C(S)CC(=O)O**

{"ion_formed": "O=C=C([S-])CC(=O)O", "atom": "S", "deprotonation_enthalpy_kj_per_mol": 1358}
{"ion_formed": "O=C=C(S)[CH-]C(=O)O", "atom": "C", "deprotonation_enthalpy_kj_per_mol": 1470}

**CCC(O)C(O)C=O**

{"ion_formed": "CCC(O)C([O-])C=O", "atom": "O", "deprotonation_enthalpy_kj_per_mol": 1475}
{"ion_formed": "CCC(O)[C-](O)C=O", "atom": "C", "deprotonation_enthalpy_kj_per_mol": 1478}
{"ion_formed": "CCC([O-])C(O)C=O", "atom": "O", "deprotonation_enthalpy_kj_per_mol": 1482}

**CS(=O)(=O)C=CCBr**

{"ion_formed": "[CH2-]S(=O)(=O)C=CCBr", "atom": "C", "deprotonation_enthalpy_kj_per_mol": 1503}